Distorted molecules: calculated positions (Å) and forces (kcal/mol/Å, ±0.2); atoms in the order of the SMILES, hydrogens last

**CN(C)C1=C[C@H]1c1ccco1**

Energy above the relaxed shape: 97.2 kcal/mol

atom x y z Fx Fy Fz
C1 -2.241 0.742 1.951 -43.4 -2.9 -22.0
N2 -0.996 1.077 1.500 145.9 5.9 -90.9
C3 -0.897 2.084 0.293 -147.3 -81.7 52.7
C4 0.021 0.020 1.346 -206.2 21.3 104.7
C5 0.213 -1.219 1.796 8.7 1.1 -13.1
C6 1.107 -0.466 0.727 144.4 34.1 84.7
C7 1.207 -0.678 -0.620 -46.6 -129.5 -133.8
C8 0.473 -1.595 -1.394 12.1 19.6 -47.5
C9 1.134 -1.465 -2.878 -16.3 54.4 240.4
C10 2.061 -0.557 -2.693 -27.8 -47.1 59.8
O11 2.236 -0.332 -1.370 53.9 89.6 7.8
H12 -2.176 0.161 2.800 5.2 -27.6 46.2
H13 -2.866 0.156 1.249 -0.4 11.2 -1.8
H14 -2.640 1.693 2.222 -29.5 9.2 4.3
H15 -1.304 2.984 0.670 -7.3 23.8 -0.3
H16 0.043 2.113 0.097 136.4 14.5 -31.9
H17 -1.469 1.682 -0.599 11.0 12.5 22.8
H18 0.137 -2.195 2.389 2.3 46.3 -28.2
H19 2.023 0.072 1.206 -12.4 -27.7 -29.4
H20 -0.407 -2.220 -1.081 25.3 20.8 -11.6
H21 0.761 -1.868 -3.621 -73.6 -85.1 -164.1
H22 2.758 -0.244 -3.326 65.3 37.2 -48.6

**CC(=O)C[C@](N)(C#N)C(N)=O**

Energy above the relaxed shape: 10.6 kcal/mol

atom x y z Fx Fy Fz
C1 1.752 -2.138 -0.668 19.8 18.7 -16.1
C2 0.522 -1.329 -0.696 -12.1 14.1 -0.8
O3 -0.609 -1.782 -0.688 6.9 -2.2 0.3
C4 0.753 0.163 -0.740 -37.8 19.5 -25.3
C5 -0.423 0.967 -0.044 57.0 -23.7 18.7
N6 -1.708 0.902 -0.652 -10.3 -4.7 16.4
C7 0.036 2.357 0.069 -22.7 -36.5 -5.9
N8 0.274 3.473 0.096 14.0 40.8 2.2
C9 -0.420 0.394 1.442 -103.7 53.2 -57.3
N10 -1.617 0.582 2.011 -58.4 8.7 7.1
O11 0.500 -0.078 1.961 97.4 -45.4 41.2
H12 2.462 -1.822 -1.455 -9.6 -2.3 7.6
H13 2.238 -1.968 0.267 8.9 6.7 17.1
H14 1.556 -3.158 -0.740 -9.8 -38.3 -6.7
H15 0.743 0.486 -1.807 3.1 -7.0 12.1
H16 1.696 0.446 -0.333 14.5 2.0 9.2
H17 -1.865 -0.045 -0.929 -4.2 -17.6 0.8
H18 -1.734 1.432 -1.480 -0.6 22.4 -23.6
H19 -2.454 0.899 1.451 41.4 -13.0 19.3
H20 -1.781 0.254 2.965 6.1 4.5 -16.4